Bond lengths and angles, calculated (gas phase, atoms numbered as in the SMILES, hydrogens last):

C1CS[C@@]23CCOC[C@H]2CC[C@H]3C1:

| bond | length (Å) |
| --- | --- |
| C1-C2 | 1.518 |
| C2-S3 | 1.807 |
| S3-C4 | 1.837 |
| C4-C5 | 1.524 |
| C5-C6 | 1.528 |
| C6-O7 | 1.420 |
| O7-C8 | 1.423 |
| C8-C9 | 1.511 |
| C9-C10 | 1.526 |
| C10-C11 | 1.551 |
| C11-C12 | 1.548 |
| C12-C13 | 1.525 |
| C13-C1 | 1.524 |
| C9-C4 | 1.532 |
| C12-C4 | 1.534 |

| angle | value (degrees) |
| --- | --- |
| C2-C1-C13 | 111.3 |
| C1-C2-S3 | 112.2 |
| C2-S3-C4 | 99.0 |
| S3-C4-C5 | 110.6 |
| S3-C4-C9 | 108.9 |
| S3-C4-C12 | 109.9 |
| C5-C4-C9 | 108.2 |
| C5-C4-C12 | 118.2 |
| C9-C4-C12 | 100.3 |
| C4-C5-C6 | 109.7 |
| C5-C6-O7 | 112.9 |
| C6-O7-C8 | 112.6 |
| O7-C8-C9 | 108.7 |
| C8-C9-C10 | 121.4 |

O=S(=O)(N[C@@H]1CC[C@@H]1CCn1cccc1)[C@H]1CCCCN1:

| bond | length (Å) |
| --- | --- |
| O1=S2 | 1.435 |
| S2=O3 | 1.436 |
| S2-N4 | 1.643 |
| N4-C5 | 1.453 |
| C5-C6 | 1.534 |
| C6-C7 | 1.546 |
| C7-C8 | 1.553 |
| C8-C9 | 1.518 |
| C9-C10 | 1.524 |
| C10-N11 | 1.449 |
| N11:C12 | 1.368 |
| C12:C13 | 1.376 |
| C13:C14 | 1.419 |
| C14:C15 | 1.376 |
| S2-C16 | 1.819 |
| C16-C17 | 1.524 |
| C17-C18 | 1.527 |
| C18-C19 | 1.524 |
| C19-C20 | 1.518 |
| C20-N21 | 1.466 |
| C8-C5 | 1.555 |
| C15:N11 | 1.368 |
| N21-C16 | 1.436 |

| angle | value (degrees) |
| --- | --- |
| O1-S2-O3 | 120.1 |
| O1-S2-N4 | 106.4 |
| O1-S2-C16 | 111.6 |
| O3-S2-N4 | 109.2 |
| O3-S2-C16 | 105.5 |
| N4-S2-C16 | 102.7 |
| S2-N4-C5 | 119.2 |
| N4-C5-C6 | 116.3 |
| N4-C5-C8 | 121.5 |
| C6-C5-C8 | 89.4 |
| C5-C6-C7 | 87.8 |
| C6-C7-C8 | 89.0 |
| C7-C8-C9 | 115.1 |
| C7-C8-C5 | 86.8 |

O=S(=O)(N[C@@H]1CC[C@H]1CCn1cccc1)[C@H]1CCCCN1:

| bond | length (Å) |
| --- | --- |
| O1=S2 | 1.435 |
| S2=O3 | 1.438 |
| S2-N4 | 1.640 |
| N4-C5 | 1.452 |
| C5-C6 | 1.538 |
| C6-C7 | 1.544 |
| C7-C8 | 1.549 |
| C8-C9 | 1.521 |
| C9-C10 | 1.525 |
| C10-N11 | 1.452 |
| N11:C12 | 1.367 |
| C12:C13 | 1.377 |
| C13:C14 | 1.420 |
| C14:C15 | 1.376 |
| S2-C16 | 1.821 |
| C16-C17 | 1.524 |
| C17-C18 | 1.527 |
| C18-C19 | 1.524 |
| C19-C20 | 1.519 |
| C20-N21 | 1.465 |
| C8-C5 | 1.555 |
| C15:N11 | 1.369 |
| N21-C16 | 1.436 |

| angle | value (degrees) |
| --- | --- |
| O1-S2-O3 | 119.3 |
| O1-S2-N4 | 105.2 |
| O1-S2-C16 | 112.6 |
| O3-S2-N4 | 111.0 |
| O3-S2-C16 | 105.7 |
| N4-S2-C16 | 101.8 |
| S2-N4-C5 | 121.9 |
| N4-C5-C6 | 114.7 |
| N4-C5-C8 | 120.9 |
| C6-C5-C8 | 88.5 |
| C5-C6-C7 | 88.4 |
| C6-C7-C8 | 88.5 |
| C7-C8-C9 | 121.3 |
| C7-C8-C5 | 87.7 |

c1cc2c(o1)CCOC2:

| bond | length (Å) |
| --- | --- |
| C1:C2 | 1.356 |
| C2:C3 | 1.435 |
| C3:C4 | 1.351 |
| C4:O5 | 1.360 |
| C4-C6 | 1.480 |
| C6-C7 | 1.530 |
| C7-O8 | 1.418 |
| O8-C9 | 1.420 |
| O5:C1 | 1.364 |
| C9-C3 | 1.494 |

| angle | value (degrees) |
| --- | --- |
| C2-C1-O5 | 111.1 |
| C1-C2-C3 | 105.6 |
| C2-C3-C4 | 106.2 |
| C2-C3-C9 | 133.4 |
| C4-C3-C9 | 120.4 |
| C3-C4-O5 | 111.1 |
| C3-C4-C6 | 125.9 |
| O5-C4-C6 | 123.0 |
| C4-O5-C1 | 106.0 |
| C4-C6-C7 | 105.6 |
| C6-C7-O8 | 111.8 |
| C7-O8-C9 | 112.5 |
| O8-C9-C3 | 110.3 |

O=C=C(CBr)c1ccncc1:

| bond | length (Å) |
| --- | --- |
| O1=C2 | 1.157 |
| C2=C3 | 1.327 |
| C3-C4 | 1.485 |
| C4-Br5 | 1.970 |
| C3-C6 | 1.467 |
| C6:C7 | 1.394 |
| C7:C8 | 1.390 |
| C8:N9 | 1.333 |
| N9:C10 | 1.337 |
| C10:C11 | 1.385 |
| C11:C6 | 1.398 |

| angle | value (degrees) |
| --- | --- |
| O1-C2-C3 | 179.5 |
| C2-C3-C4 | 117.3 |
| C2-C3-C6 | 119.5 |
| C4-C3-C6 | 123.2 |
| C3-C4-Br5 | 113.1 |
| C3-C6-C7 | 120.9 |
| C3-C6-C11 | 122.1 |
| C7-C6-C11 | 117.0 |
| C6-C7-C8 | 119.0 |
| C7-C8-N9 | 124.4 |
| C8-N9-C10 | 116.2 |
| N9-C10-C11 | 124.1 |
| C10-C11-C6 | 119.3 |

C=C[C@@H](OC/C=C/[S@](C)=O)c1ccco1:

| bond | length (Å) |
| --- | --- |
| C1=C2 | 1.331 |
| C2-C3 | 1.502 |
| C3-O4 | 1.425 |
| O4-C5 | 1.410 |
| C5-C6 | 1.489 |
| C6=C7 | 1.328 |
| C7-S8 | 1.772 |
| S8-C9 | 1.799 |
| S8=O10 | 1.482 |
| C3-C11 | 1.486 |
| C11:C12 | 1.356 |
| C12:C13 | 1.432 |
| C13:C14 | 1.354 |
| C14:O15 | 1.359 |
| O15:C11 | 1.362 |

| angle | value (degrees) |
| --- | --- |
| C1-C2-C3 | 123.4 |
| C2-C3-O4 | 111.0 |
| C2-C3-C11 | 111.9 |
| O4-C3-C11 | 107.3 |
| C3-O4-C5 | 112.9 |
| O4-C5-C6 | 109.8 |
| C5-C6-C7 | 124.0 |
| C6-C7-S8 | 119.0 |
| C7-S8-C9 | 95.8 |
| C7-S8-O10 | 107.5 |
| C9-S8-O10 | 106.8 |
| C3-C11-C12 | 132.6 |
| C3-C11-O15 | 117.0 |
| C12-C11-O15 | 110.3 |